Calculated geometry and vibrations (isolated molecules, Å, at the energy minimum)

**N[C@H]1C[N@@]1S, C2H6N2S**

Harmonic vibrations (cm^-1): 189, 234, 298, 344, 440, 556, 597, 768, 831, 908, 966, 997, 1065, 1120, 1141, 1175, 1259, 1297, 1420, 1500, 1660, 2627, 3115, 3124, 3215, 3530, 3616
Zero-point energy: 2.355 eV
Entropy at 298.15 K (vibrations below 60 cm^-1 counted as 60): 314.2 J/(mol K)
Rotational constants (GHz): 7.030, 3.347, 2.612

11
C2H6N2S
N 0.3974 1.0940 0.6650
C -0.1051 0.5021 -0.5320
C 0.3675 -0.8719 -0.8395
N -1.0134 -0.6467 -0.4236
S -1.5409 -1.1959 1.1015
H -0.1181 1.9266 0.9112
H 1.3725 1.3375 0.5715
H -0.3819 1.1575 -1.3500
H 1.0329 -1.3141 -0.1079
H 0.4976 -1.1952 -1.8624
H -0.5085 -0.7937 1.8661

**N[C@H]1CN1c1ccc(Cl)cc1, C8H9ClN2**

Harmonic vibrations (cm^-1): 52, 79, 111, 195, 247, 269, 308, 358, 405, 418, 454, 503, 532, 632, 642, 724, 770, 825, 833, 846, 892, 904, 954, 971, 972, 1030, 1060, 1093, 1118, 1121, 1137, 1153, 1188, 1271, 1287, 1304, 1322, 1335, 1435, 1459, 1519, 1530, 1620, 1645, 1668, 3116, 3150, 3187, 3190, 3210, 3211, 3212, 3510, 3598
Zero-point energy: 4.313 eV
Entropy at 298.15 K (vibrations below 60 cm^-1 counted as 60): 412.8 J/(mol K)
Rotational constants (GHz): 3.440, 0.421, 0.384

20
C8H9ClN2
N -2.9125 1.4588 1.0150
C -1.5416 1.3494 0.6606
C -0.4753 1.4472 1.6757
N -0.7696 0.1603 1.0342
C 0.1691 -0.3562 0.1190
C 1.5184 -0.4572 0.4542
C 2.4236 -1.0366 -0.4265
C 1.9759 -1.5127 -1.6502
Cl 3.1019 -2.2306 -2.7544
C 0.6354 -1.4198 -2.0016
C -0.2636 -0.8441 -1.1150
H -3.0727 1.0462 1.9240
H -3.4942 0.9641 0.3518
H -1.3164 1.7577 -0.3176
H 0.4448 1.9454 1.3971
H -0.7424 1.5092 2.7217
H 1.8588 -0.0889 1.4121
H 3.4689 -1.1179 -0.1678
H 0.3031 -1.7957 -2.9578
H -1.3115 -0.7785 -1.3744